Relaxed molecules, computed positions (Å). Atoms in no particular order

H1: at (-0.10, 2.73, -1.43)
C2: at (-0.16, -1.37, 1.20)
H3: at (-1.07, -1.36, 1.81)
H4: at (-0.61, 2.70, -3.21)
C5: at (-0.69, 0.85, -2.20)
H6: at (0.05, -2.41, 0.96)
H7: at (1.92, -0.83, 1.44)
Cl8: at (1.24, -1.73, 3.50)
C9: at (-0.45, 2.17, -2.28)
H10: at (-1.04, 0.31, -3.07)
C11: at (-0.50, 0.09, -1.01)
C12: at (0.99, -0.79, 2.01)
C13: at (-0.37, -0.59, -0.02)
H14: at (0.80, 0.23, 2.30)

SMILES: C=CC#CCCCl


O1: at (-3.72, 1.13, 1.21)
C2: at (2.74, -0.02, -1.49)
H3: at (3.42, -0.64, -0.90)
H4: at (-1.67, -0.74, 1.46)
O5: at (0.12, -2.20, 0.32)
H6: at (2.52, 0.92, -0.99)
C7: at (-0.06, 0.21, 0.49)
O8: at (-1.85, 2.56, 1.11)
H9: at (-1.92, -0.48, -0.21)
H10: at (3.14, 0.15, -2.48)
O11: at (0.50, 1.29, 0.54)
B12: at (-2.38, 1.32, 1.02)
S13: at (1.20, -0.91, -1.68)
C14: at (0.78, -1.00, 0.15)
O15: at (1.52, -2.33, -1.97)
H16: at (-4.16, 1.96, 1.41)
H17: at (1.73, -0.94, 0.69)
C18: at (-1.53, 0.02, 0.69)
H19: at (-0.90, 2.52, 0.95)
H20: at (0.53, -2.82, -0.30)

SMILES: C[S@@](=O)[C@H](O)C(=O)CB(O)O


C1: at (-0.28, 1.56, -0.32)
H2: at (-0.51, 2.49, 0.19)
O3: at (-0.60, -2.57, 2.22)
O4: at (1.54, -2.03, 1.79)
C5: at (-0.12, 0.50, 1.85)
H6: at (0.50, -1.59, -3.49)
C7: at (-0.24, 1.65, -1.82)
C8: at (0.43, -1.72, 2.16)
H9: at (-1.19, 2.04, -2.18)
H10: at (-0.26, -3.43, 1.93)
C11: at (-0.05, 0.46, 0.40)
C12: at (0.29, -0.67, -3.02)
C13: at (0.06, 0.39, -2.49)
H14: at (0.51, 2.39, -2.11)
N15: at (0.06, -0.47, 2.66)
H16: at (-0.35, 1.47, 2.30)
H17: at (0.20, -0.47, -0.09)

SMILES: C#CC/C=C/C=N\C(=O)O


H1: at (-1.39, -0.63, -0.62)
C2: at (-1.25, 2.64, -1.55)
C3: at (-2.14, 3.80, -1.89)
H4: at (-0.18, -4.02, 3.61)
C5: at (-1.78, 1.39, -1.21)
H6: at (2.36, -0.40, -0.52)
H7: at (2.04, 1.85, -1.19)
O8: at (0.95, -1.09, 0.82)
H9: at (0.84, -4.60, 2.26)
C10: at (0.22, -3.78, 2.63)
C11: at (0.43, 0.48, -0.86)
C12: at (1.01, -2.49, 2.68)
H13: at (0.58, 3.74, -1.80)
C14: at (1.31, -0.67, -0.51)
H15: at (-2.86, 1.26, -1.22)
H16: at (-1.63, 4.53, -2.50)
S17: at (2.76, -3.00, 0.60)
C18: at (1.58, -2.15, 1.33)
H19: at (0.37, -1.68, 3.02)
C20: at (0.97, 1.72, -1.20)
C21: at (0.14, 2.78, -1.54)
H22: at (-3.03, 3.46, -2.43)
H23: at (1.83, -2.62, 3.38)
C24: at (-0.96, 0.33, -0.88)
F25: at (-0.85, -3.63, 1.76)
H26: at (-2.48, 4.30, -0.98)
H27: at (1.17, -1.52, -1.18)

SMILES: Cc1ccc(COC(=S)CCF)cc1


C1: at (-1.03, -1.84, -1.37)
H2: at (-2.28, 1.73, -2.14)
H3: at (3.40, 0.01, 1.25)
O4: at (-2.49, -0.25, -2.42)
C5: at (1.28, -0.26, 1.27)
C6: at (-1.64, 0.86, -2.24)
H7: at (-0.34, -2.28, 1.74)
H8: at (-1.06, -1.37, -3.41)
H9: at (3.27, 2.44, 1.73)
H10: at (-0.98, 0.99, -3.11)
C11: at (0.31, -2.39, 0.87)
C12: at (2.44, 0.50, 1.38)
H13: at (0.68, -3.42, 0.85)
C14: at (-1.77, -1.45, -2.58)
C15: at (0.03, 0.35, 1.42)
C16: at (2.36, 1.86, 1.64)
H17: at (-0.88, -0.21, 1.32)
C18: at (1.12, 2.48, 1.80)
H19: at (1.06, 3.53, 2.01)
H20: at (-2.50, -2.22, -2.83)
C21: at (-0.03, 1.72, 1.69)
O22: at (1.47, -1.59, 1.02)
C23: at (-0.43, -2.11, -0.36)
H24: at (-1.00, 2.18, 1.81)
H25: at (-1.02, 0.76, -1.34)

SMILES: COCC#CCOc1ccccc1


F1: at (0.79, -3.77, 2.78)
C2: at (0.12, -3.45, 1.70)
F3: at (0.94, 4.71, -2.17)
C4: at (-0.30, 2.05, -0.34)
H5: at (0.68, 0.39, -1.41)
C6: at (0.20, 4.19, -1.20)
O7: at (0.37, 2.83, -1.27)
O8: at (0.79, -1.94, -0.90)
H9: at (0.86, -2.88, -1.07)
F10: at (-1.05, 4.55, -1.40)
H11: at (-1.05, -0.01, 1.09)
C12: at (-0.14, -1.74, 0.11)
F13: at (0.48, -4.30, 0.71)
F14: at (0.61, 4.69, -0.05)
O15: at (0.37, -2.18, 1.39)
F16: at (-1.18, -3.67, 1.92)
O17: at (-1.02, 2.49, 0.50)
C18: at (-0.43, -0.29, 0.26)
H19: at (-1.07, -2.30, -0.08)
C20: at (0.04, 0.64, -0.57)

SMILES: O=C(/C=C/[C@@H](O)OC(F)(F)F)OC(F)(F)F


O1: at (-0.63, -2.31, 0.27)
O2: at (1.48, 1.85, -0.64)
H3: at (-0.10, -1.07, 1.86)
C4: at (0.24, 1.47, -0.09)
H5: at (-1.46, 0.69, -1.68)
C6: at (-0.13, 0.04, 0.07)
H7: at (-0.05, 2.22, 0.63)
H8: at (1.70, 1.22, -1.33)
H9: at (1.16, -1.50, 0.72)
H10: at (-1.56, -2.07, 0.28)
C11: at (-0.76, 0.70, -0.87)
C12: at (0.11, -1.23, 0.80)

SMILES: OCC1=C[C@@H]1O


C1: at (-2.02, 1.49, 0.33)
C2: at (0.97, -1.90, -0.74)
C3: at (2.01, -2.44, -1.49)
H4: at (0.03, -2.42, -0.69)
H5: at (2.50, 0.88, 0.44)
C6: at (3.22, -1.76, -1.52)
H7: at (-2.60, 3.29, 1.27)
F8: at (4.23, -2.28, -2.24)
C9: at (2.37, -0.04, -0.10)
C10: at (-0.02, -0.06, 0.68)
C11: at (-0.89, 0.73, -0.32)
O12: at (0.49, 0.79, 1.68)
C13: at (3.42, -0.57, -0.84)
H14: at (-1.28, 0.03, -1.07)
H15: at (-3.74, 0.60, -0.54)
H16: at (-0.86, 3.24, 0.65)
C17: at (-3.35, 0.81, 0.45)
H18: at (1.90, -3.37, -2.02)
H19: at (4.38, -0.08, -0.89)
H20: at (-0.21, 1.42, -0.82)
N21: at (-1.50, -1.94, 1.81)
H22: at (-0.23, 1.37, 1.95)
C23: at (1.14, -0.70, -0.05)
C24: at (-1.81, 2.74, 0.78)
H25: at (-3.26, -0.15, 0.96)
C26: at (-0.84, -1.13, 1.33)
H27: at (-4.06, 1.43, 0.99)

SMILES: C=C(C)C[C@@](O)(C#N)c1ccc(F)cc1